Calculated positions (Å), displacements from the relaxed shape (Å), forces (eV/Å, ±0.009) and work on the way back, half of force times distance (eV), distorted molecules. Atoms in the order of the SMILES, hydrogens last

**CC#CN(C(C)=O)C(=O)O**

C1: at (-0.09, -0.19, -3.17); moved by (-0.03, -0.01, 0.00); force (0.52, -0.53, 1.98); work (0.01)
C2: at (-0.33, -0.08, -1.66); moved by (-0.09, 0.02, 0.07); force (7.77, -2.64, -30.99); work (1.46)
C3: at (-0.58, 0.02, -0.67); moved by (-0.19, 0.05, -0.13); force (-6.09, 2.10, 33.86); work (1.57)
N4: at (-0.66, -0.04, 0.87); moved by (-0.09, -0.08, 0.06); force (2.60, 1.55, -4.14); work (0.30)
C5: at (0.54, 0.11, 1.70); moved by (0.01, 0.02, 0.05); force (-1.04, -1.71, -0.99); work (0.05)
C6: at (1.91, -0.09, 0.95); moved by (0.04, -0.14, -0.04); force (-2.46, 6.62, 2.53); work (0.56)
O7: at (0.40, 0.14, 2.93); moved by (-0.01, -0.02, 0.06); force (0.74, 0.38, -1.85); work (0.06)
C8: at (-2.03, 0.10, 1.28); moved by (-0.08, 0.02, 0.01); force (4.62, -1.80, 0.31); work (0.20)
O9: at (-2.79, -0.10, 0.43); moved by (0.05, -0.14, -0.04); force (-3.87, 0.52, -1.18); work (0.11)
O10: at (-2.03, 0.10, 2.56); moved by (0.07, -0.05, -0.01); force (-4.72, 0.53, 1.35); work (0.19)
H11: at (-0.49, 0.73, -3.56); moved by (0.03, 0.05, 0.10); force (-0.46, -0.10, -0.59); work (0.04)
H12: at (-0.66, -1.12, -3.44); moved by (-0.14, -0.03, 0.12); force (0.83, 1.18, -0.45); work (0.10)
H13: at (1.02, -0.19, -3.47); moved by (0.03, 0.00, -0.04); force (-1.63, -0.47, 0.65); work (0.04)
H14: at (1.88, -0.87, 0.34); moved by (-0.10, -0.01, -0.07); force (0.22, -3.70, -2.21); work (-0.08)
H15: at (2.60, 0.04, 1.76); moved by (-0.03, -0.06, 0.00); force (0.90, -0.76, 0.09); work (-0.01)
H16: at (2.01, 0.85, 0.30); moved by (0.03, -0.04, 0.00); force (-0.05, -1.35, 0.74); work (-0.03)
H17: at (-1.17, 0.11, 2.92); moved by (0.04, -0.06, -0.07); force (2.10, 0.18, 0.88); work (-0.01)

Sum of the work: 4.56 eV. Energy above the relaxed shape: 4.35 eV

**C#C[C@H]1N[C@@H]1CF**

C1: at (-1.35, -1.64, 2.05); moved by (-0.03, 0.09, -0.03); force (1.05, 0.27, -0.83); work (-0.01)
C2: at (-0.59, -0.92, 1.38); moved by (0.03, 0.03, -0.10); force (-9.49, -8.55, 7.27); work (0.63)
C3: at (0.22, -0.23, 0.76); moved by (-0.01, -0.20, 0.00); force (8.79, 12.64, -5.15); work (1.31)
N4: at (1.13, -0.60, -0.25); moved by (-0.10, -0.02, -0.07); force (2.31, -2.25, 0.73); work (0.12)
C5: at (0.14, 0.21, -0.86); moved by (0.09, 0.10, -0.15); force (-5.08, -8.12, 3.52); work (0.90)
C6: at (0.56, 1.39, -1.41); moved by (0.20, -0.02, -0.04); force (-5.15, 2.37, -3.68); work (0.47)
F7: at (-0.67, 2.27, -1.49); moved by (0.08, 0.04, -0.14); force (1.62, -0.89, 0.24); work (-0.03)
H8: at (-1.90, -2.41, 2.63); moved by (0.04, 0.00, 0.02); force (0.71, 1.30, -0.81); work (-0.01)
H9: at (0.63, 0.82, 1.25); moved by (0.05, 0.00, -0.07); force (-1.09, -2.69, -0.48); work (0.01)
H10: at (1.12, -1.63, -0.26); moved by (0.03, -0.04, -0.01); force (-0.16, 0.87, -1.19); work (0.01)
H11: at (-0.82, -0.46, -1.06); moved by (-0.08, 0.02, 0.10); force (1.84, 2.20, -0.89); work (0.10)
H12: at (1.13, 1.86, -0.74); moved by (-0.04, -0.06, 0.09); force (3.16, 2.06, 1.36); work (0.06)
H13: at (0.67, 1.18, -2.47); moved by (0.02, -0.08, -0.06); force (1.48, 0.79, -0.08); work (0.01)

Sum of the work: 3.58 eV. Energy above the relaxed shape: 3.56 eV

**C=C[C@H](CC)O/C=C\C#N**

C1: at (-1.78, -1.10, -2.28); moved by (-0.09, -0.02, -0.16); force (9.29, 3.09, 7.53); work (1.05)
C2: at (-0.79, -1.10, -1.31); moved by (-0.06, 0.11, -0.11); force (-1.64, -7.60, -1.00); work (0.31)
C3: at (0.05, -0.19, -0.69); moved by (-0.02, -0.12, -0.02); force (-2.00, 7.32, -6.55); work (0.35)
C4: at (1.46, -0.10, -0.99); moved by (-0.09, 0.11, -0.05); force (2.11, -9.97, -2.99); work (0.57)
C5: at (2.23, 0.89, -0.49); moved by (-0.13, -0.08, -0.07); force (7.83, 2.89, 6.59); work (0.86)
O6: at (-0.13, 0.20, 0.50); moved by (-0.06, 0.19, -0.27); force (0.02, -0.55, 14.79); work (2.05)
C7: at (-1.33, 0.34, 1.33); moved by (-0.05, -0.04, 0.12); force (0.72, -0.04, -7.84); work (0.49)
C8: at (-1.68, 0.46, 2.58); moved by (-0.12, -0.05, 0.07); force (17.34, -7.09, -3.04); work (0.97)
C9: at (-0.65, 0.22, 3.67); moved by (-0.07, -0.04, 0.15); force (-5.35, 0.91, -5.80); work (0.27)
N10: at (0.24, 0.14, 4.34); moved by (0.04, 0.07, -0.01); force (4.59, -0.62, 3.95); work (-0.05)
H11: at (-2.20, -1.85, -2.53); moved by (0.03, 0.08, -0.03); force (-5.19, -8.86, -3.25); work (0.38)
H12: at (-1.95, -0.19, -2.42); moved by (-0.01, -0.08, 0.10); force (-2.57, 7.70, -2.74); work (0.43)
H13: at (-0.49, -2.18, -0.88); moved by (-0.01, 0.01, -0.08); force (-0.78, 1.80, -1.01); work (-0.05)
H14: at (-0.29, 0.93, -1.00); moved by (0.01, 0.06, 0.10); force (0.23, -1.30, -2.57); work (0.17)
H15: at (1.73, -0.29, -2.12); moved by (0.05, 0.03, -0.10); force (-1.14, 0.38, 1.92); work (0.12)
H16: at (1.96, -1.25, -0.47); moved by (0.07, -0.11, 0.01); force (-1.37, 2.78, -1.37); work (0.21)
H17: at (2.24, 1.08, 0.73); moved by (-0.02, 0.01, 0.07); force (-0.38, -0.89, -3.01); work (0.11)
H18: at (2.03, 1.80, -0.85); moved by (0.00, -0.10, 0.03); force (-1.07, 3.75, -1.59); work (0.21)
H19: at (3.51, 0.85, -0.67); moved by (0.09, 0.01, -0.01); force (-3.67, -0.49, 0.17); work (0.17)
H20: at (-1.92, 0.51, 0.42); moved by (0.12, -0.05, -0.04); force (-1.81, 0.28, 1.43); work (0.14)
H21: at (-2.36, 0.79, 2.95); moved by (0.18, -0.02, 0.13); force (-15.16, 6.51, 6.39); work (1.01)

Sum of the work: 9.76 eV. Energy above the relaxed shape: 9.99 eV

**O=C(CCc1ccccc1)[C@H]1CO1**

O1: at (-2.92, 0.01, -0.36); moved by (-0.02, 0.00, 0.01); force (1.95, 1.12, -0.94); work (0.02)
C2: at (-1.93, 0.58, -0.87); moved by (0.02, 0.02, 0.00); force (-2.13, -1.35, 0.82); work (0.03)
C3: at (-1.04, -0.15, -1.86); moved by (-0.02, -0.01, -0.03); force (1.48, 0.72, 1.95); work (0.05)
C4: at (-0.53, -1.46, -1.28); moved by (-0.01, 0.01, -0.04); force (-0.75, 0.29, 2.90); work (0.05)
C5: at (0.38, -1.24, -0.04); moved by (0.01, -0.02, 0.01); force (-0.71, 0.17, -1.34); work (0.01)
C6: at (1.73, -0.95, -0.28); moved by (0.01, -0.02, -0.05); force (-0.78, 0.31, 2.82); work (0.08)
C7: at (2.52, -0.60, 0.84); moved by (-0.01, 0.01, -0.01); force (0.80, 0.04, -0.19); work (0.00)
C8: at (2.03, -0.56, 2.14); moved by (0.03, 0.02, 0.00); force (-2.49, -0.89, -1.79); work (0.05)
C9: at (0.66, -0.88, 2.32); moved by (0.01, -0.01, -0.01); force (0.30, 0.31, -0.25); work (0.00)
C10: at (-0.18, -1.19, 1.25); moved by (-0.02, 0.00, 0.01); force (2.21, 0.14, -0.48); work (0.02)
C11: at (-1.66, 1.99, -0.48); moved by (0.00, 0.01, 0.01); force (-0.44, 0.23, -0.16); work (0.00)
C12: at (-0.31, 2.38, -0.07); moved by (-0.01, 0.04, -0.03); force (0.85, -2.13, 0.29); work (0.05)
O13: at (-0.76, 2.72, -1.34); moved by (0.01, -0.01, -0.01); force (-0.47, 0.46, -0.34); work (0.00)
H14: at (-1.59, -0.34, -2.71); moved by (0.01, -0.01, 0.03); force (-1.13, -0.19, -1.76); work (0.03)
H15: at (-0.19, 0.49, -2.09); moved by (0.00, -0.01, 0.01); force (-0.19, -0.01, -0.23); work (0.00)
H16: at (-1.37, -2.09, -0.97); moved by (0.01, -0.02, -0.02); force (0.07, 0.23, -0.16); work (0.00)
H17: at (0.01, -2.00, -1.99); moved by (-0.02, 0.01, 0.02); force (1.05, -0.90, -1.56); work (0.03)
H18: at (2.13, -0.91, -1.25); moved by (-0.01, 0.04, -0.02); force (0.42, -0.12, -1.12); work (-0.01)
H19: at (3.58, -0.36, 0.71); moved by (0.00, 0.03, 0.01); force (-0.27, -0.04, -0.17); work (0.00)
H20: at (2.58, -0.29, 2.97); moved by (-0.04, 0.04, -0.01); force (1.21, 0.42, 1.17); work (0.02)
H21: at (0.24, -0.84, 3.31); moved by (0.01, 0.02, -0.01); force (-0.03, -0.02, 0.30); work (0.00)
H22: at (-1.20, -1.40, 1.41); moved by (0.00, 0.02, 0.02); force (-1.09, -0.20, 0.10); work (0.00)
H23: at (-2.52, 2.53, -0.10); moved by (-0.02, 0.00, 0.00); force (0.41, -0.20, -0.25); work (0.00)
H24: at (0.44, 1.55, -0.05); moved by (-0.03, -0.03, -0.01); force (-0.43, 0.91, 0.12); work (0.01)
H25: at (-0.23, 3.13, 0.68); moved by (-0.03, -0.02, 0.01); force (0.18, 0.71, 0.27); work (0.01)

Sum of the work: 0.48 eV. Energy above the relaxed shape: 0.47 eV